**Reaction thermochemistry (calculated, gas phase, 298.15 K, ±0.8 kcal/mol)**

| reaction | heat of reaction (kcal/mol) |
| --- | --- |
| CC#CC1C(=O)OCC1C1CC1 + chlorine (ClCl) = CC#CC1C(=O)OC(Cl)C1C1CC1 + hydrogen chloride (Cl) | -31.2 |
| CC#CC1C(=O)OCC1C1CC1 + methane (C) = C#CC1C(=O)OCC1C1CC1 + ethane (CC) | 7.5 |
| CC#CC1C(=O)OCC1C1CC1 + hydrogen ([H][H]) = CC#CC1C(=O)OCC1C(C)C | -37.5 |
| CC#CC1C(=O)OCC1C1CC1 + hydrogen ([H][H]) = CC#CC1C(=O)OCC1CCC | -36.1 |
| CC#CC1C(=O)OCC1C1CC1 + chlorine (ClCl) = CC#CC1C(=O)OCC1C1(Cl)CC1 + hydrogen chloride (Cl) | -29.8 |
| CC#CC1C(=O)OCC1C1CC1 + hydrogen ([H][H]) = CC=CC1C(=O)OCC1C1CC1 | -40.5 |
| CC(C)(C)CCCOc1ccccc1 + methane (C) = ethane (CC) + CC(C)CCCOc1ccccc1 | 4.8 |
| CC(C)(C)CCCOc1ccccc1 + chlorine (ClCl) = CC(C)(C)CCCOc1ccccc1Cl + hydrogen chloride (Cl) | -28.2 |
| CC(C)(C)CCCOc1ccccc1 + chlorine (ClCl) = CC(C)(C)CCC(Cl)Oc1ccccc1 + hydrogen chloride (Cl) | -32.9 |
| CC(C)(C)CCCOc1ccccc1 + chlorine (ClCl) = CC(C)(C)CCCOc1ccc(Cl)cc1 + hydrogen chloride (Cl) | -29.1 |
| CC(C)(C)CCCOc1ccccc1 + methane (C) = neopentane (CC(C)(C)C) + CCCOc1ccccc1 | 1.5 |
| CC(C)(C)CCCOc1ccccc1 + nitric acid (O[N+](=O)[O-]) = CC(C)(C)CCCOc1ccccc1[N+](=O)[O-] + water (O) | -25.7 |
| CC(C)(C)CCCOc1ccccc1 + nitric acid (O[N+](=O)[O-]) = CC(C)(C)CCCOc1ccc([N+](=O)[O-])cc1 + water (O) | -31.9 |
| CC(C)(C)CCCOc1ccccc1 + chlorine (ClCl) = CC(C)(C)C(Cl)CCOc1ccccc1 + hydrogen chloride (Cl) | -30.6 |